Distorted molecules: computed positions (Å) and forces (eV/Å, ±0.009); atoms in the order of the SMILES, hydrogens last

**CO/C(CCN)=N/COc1ccccc1**

Energy above the relaxed shape: 1.049 eV

atom x y z Fx Fy Fz
C1 -3.140 -1.518 -1.148 0.018 -0.001 0.028
O2 -1.828 -1.684 -1.684 -0.030 0.002 0.006
C3 -1.039 -0.597 -1.652 -0.007 0.019 0.006
C4 0.323 -0.922 -2.185 0.018 0.019 -0.008
C5 1.136 -1.716 -1.166 0.018 -0.028 0.004
N6 2.490 -1.908 -1.678 -0.023 0.000 -0.003
N7 -1.481 0.498 -1.177 0.003 -0.012 -0.003
C8 -0.594 1.637 -1.159 -0.013 -0.008 0.004
O9 0.622 1.434 -0.451 -0.046 0.003 0.021
C10 0.547 1.356 0.911 0.293 0.021 -0.368
C11 -0.644 1.325 1.630 0.028 -0.002 0.078
C12 -0.596 1.251 3.021 0.017 -0.011 0.009
C13 0.618 1.196 3.692 -0.062 0.003 -0.047
C14 1.803 1.217 2.961 0.316 0.003 -0.106
C15 1.771 1.297 1.577 3.515 0.090 -2.108
H16 -3.615 -2.488 -1.245 0.001 -0.003 -0.006
H17 -3.688 -0.762 -1.704 0.003 0.003 -0.003
H18 -3.087 -1.216 -0.103 -0.003 -0.006 -0.025
H19 0.218 -1.515 -3.092 -0.004 -0.002 -0.004
H20 0.854 -0.004 -2.428 -0.002 -0.017 0.000
H21 0.677 -2.695 -1.035 0.004 0.007 0.001
H22 1.103 -1.202 -0.200 0.001 0.012 0.005
H23 2.989 -1.027 -1.660 0.002 0.012 -0.002
H24 3.004 -2.540 -1.080 0.002 -0.001 0.005
H25 -1.128 2.474 -0.710 -0.009 0.008 -0.004
H26 -0.282 1.916 -2.165 0.007 -0.001 0.001
H27 -1.595 1.329 1.119 0.023 0.000 -0.012
H28 -1.522 1.225 3.577 -0.017 0.004 0.008
H29 0.643 1.135 4.771 0.021 0.003 -0.030
H30 2.756 1.175 3.469 -0.013 0.000 0.008
H31 2.954 1.332 0.819 -4.060 -0.117 2.544

**CC(=O)N/C=C/C(=O)OCCc1ccccc1**

Energy above the relaxed shape: 2.201 eV

atom x y z Fx Fy Fz
C1 2.227 -2.406 3.743 -1.821 1.183 2.478
C2 1.646 -1.636 2.606 1.820 1.554 0.880
O3 1.690 -0.429 2.488 -0.048 0.901 0.762
N4 1.199 -2.348 1.610 -1.005 -5.473 -3.696
C5 0.818 -1.870 0.350 0.355 -1.812 2.487
C6 0.426 -2.618 -0.639 -2.057 -1.009 -3.799
C7 -0.168 -1.936 -1.914 3.655 1.598 3.206
O8 -0.686 -2.445 -2.832 -1.603 -1.506 -1.542
O9 0.200 -0.616 -1.887 -1.901 0.037 -1.619
C10 -0.527 0.160 -2.992 3.466 0.305 1.785
C11 -0.171 1.634 -2.645 -5.081 -2.664 0.152
C12 -0.773 2.019 -1.345 4.645 -0.967 2.119
C13 -1.986 2.483 -1.197 -5.344 1.341 -2.225
C14 -2.580 2.822 0.024 1.983 -0.532 1.770
C15 -1.775 2.689 1.164 0.427 -0.210 -1.225
C16 -0.437 2.234 1.051 -0.515 0.243 4.445
C17 0.018 1.896 -0.123 2.838 -1.549 -4.830
H18 3.285 -2.389 3.775 1.042 -0.210 -0.511
H19 1.799 -3.399 3.840 0.254 -0.128 -0.080
H20 1.952 -1.825 4.689 0.177 -0.824 -1.182
H21 1.308 -3.414 1.563 -0.191 2.314 0.813
H22 0.786 -0.871 0.287 -0.080 3.425 -0.232
H23 0.337 -3.703 -0.750 0.266 0.304 0.682
H24 -0.128 -0.186 -3.942 0.028 0.138 -0.001
H25 -1.541 -0.053 -2.924 -1.796 -0.305 0.197
H26 -0.688 2.158 -3.387 -0.495 1.234 -1.345
H27 0.801 1.748 -2.742 4.606 0.747 -0.132
H28 -2.659 2.574 -2.130 1.106 -0.075 1.394
H29 -3.587 3.123 0.157 -0.690 0.280 -0.315
H30 -2.096 2.890 2.138 -0.881 0.430 1.124
H31 0.246 2.031 1.971 -1.530 0.625 -1.587
H32 1.084 1.491 -0.214 -1.634 0.602 0.023

**CC(C)/C=N/O**

Energy above the relaxed shape: 5.824 eV

atom x y z Fx Fy Fz
C1 0.848 -0.179 1.392 -9.190 2.350 8.129
C2 0.588 -0.076 0.094 1.024 6.079 -8.753
C3 0.927 -1.321 -0.741 8.485 10.476 -3.969
C4 -0.743 0.407 -0.255 -4.907 -5.783 2.006
N5 -1.263 1.391 -0.796 1.015 2.308 -0.706
O6 -2.656 1.340 -0.828 -0.905 4.376 -3.397
H7 0.407 0.816 2.061 1.225 -2.379 -1.936
H8 0.224 -0.961 1.927 0.166 0.310 -0.770
H9 1.665 -0.329 1.805 8.276 -1.194 2.575
H10 1.099 1.025 -0.263 0.030 -2.945 0.291
H11 0.403 -1.886 -0.315 -7.467 -9.565 5.210
H12 2.004 -1.389 -0.502 -0.516 -0.880 -0.661
H13 0.732 -1.023 -1.742 -0.091 -0.715 -0.882
H14 -1.633 -0.499 0.014 2.074 2.162 -0.405
H15 -2.862 2.330 -1.525 0.783 -4.599 3.265

**CC(=O)/C=C\N(C)CC(C)C**

Energy above the relaxed shape: 9.203 eV

atom x y z Fx Fy Fz
C1 1.433 3.594 1.832 -5.760 5.233 -6.619
C2 1.027 2.488 1.116 -0.912 -3.930 -1.995
O3 1.697 2.049 0.178 0.436 0.071 -0.380
C4 -0.213 1.885 1.439 -3.452 -2.480 0.946
C5 -0.670 0.598 1.157 0.516 -2.050 -0.943
N6 0.044 -0.492 0.781 -2.370 -1.889 -1.466
C7 1.439 -0.647 0.803 -0.605 -0.200 7.852
C8 -0.907 -1.789 0.156 11.707 1.861 -5.151
C9 -0.962 -1.395 -1.341 -9.766 -0.248 2.270
C10 0.091 -1.145 -2.200 3.672 7.592 -1.420
C11 -1.968 -2.489 -2.026 11.991 -2.282 9.797
H12 0.369 4.434 1.580 2.624 -2.283 1.301
H13 2.023 4.127 1.224 3.262 1.788 -1.414
H14 1.570 3.583 2.746 1.366 -0.211 8.586
H15 -1.053 2.305 1.997 0.789 1.055 -0.014
H16 -1.695 0.104 1.229 0.619 2.335 0.423
H17 2.049 -0.252 0.108 1.784 0.967 -2.771
H18 1.758 -0.042 1.879 -0.553 -0.971 -2.793
H19 1.607 -1.633 1.273 0.484 -0.032 -1.375
H20 -0.154 -2.672 0.129 -1.483 1.101 1.029
H21 -1.620 -1.793 0.783 -5.706 -0.444 3.722
H22 -1.756 -0.538 -1.222 1.846 -0.513 -0.816
H23 0.669 -0.059 -1.934 -1.297 -2.412 0.235
H24 -0.156 -0.702 -3.179 -0.512 -1.319 0.015
H25 0.927 -1.718 -2.213 1.986 -2.527 -0.288
H26 -2.172 -2.385 -2.885 -3.434 1.602 -11.384
H27 -0.990 -3.449 -1.975 -2.927 2.032 -0.732
H28 -2.476 -2.822 -1.274 -4.307 -1.849 3.387

**C=CCCOCS**

Energy above the relaxed shape: 0.355 eV

atom x y z Fx Fy Fz
C1 2.653 1.278 0.243 1.824 2.633 -0.367
C2 1.657 0.532 0.549 -0.736 -6.303 -0.626
C3 0.353 0.832 1.115 -0.746 1.090 0.502
C4 -0.820 0.423 0.246 0.064 -0.073 -0.053
O5 -0.871 -0.995 0.215 0.004 -0.008 0.004
C6 -1.896 -1.498 -0.585 0.003 -0.016 0.009
S7 -1.646 -1.297 -2.378 -0.011 0.010 0.009
H8 2.552 2.338 0.438 0.279 0.255 -0.082
H9 3.584 0.938 -0.185 -0.140 -0.138 0.034
H10 1.796 -0.629 0.320 -0.321 2.387 0.494
H11 0.327 1.913 1.252 -0.359 0.155 0.168
H12 0.224 0.370 2.097 0.095 -0.022 -0.053
H13 -0.699 0.811 -0.768 -0.007 0.013 -0.031
H14 -1.759 0.809 0.659 0.046 0.002 0.009
H15 -1.985 -2.555 -0.357 0.004 0.017 -0.004
H16 -2.848 -1.001 -0.376 -0.006 0.005 -0.010
H17 -0.631 -2.162 -2.464 0.007 -0.005 -0.004

**N#C[C@](O)(C=O)CS**

Energy above the relaxed shape: 1.851 eV

atom x y z Fx Fy Fz
N1 2.890 -0.318 -1.372 -11.215 2.334 4.485
C2 1.625 -0.053 -0.870 11.282 -2.317 -4.532
C3 0.286 0.187 -0.277 -0.114 0.021 0.024
O4 -0.445 1.093 -1.041 -0.004 -0.005 0.004
C5 0.523 0.766 1.125 0.054 0.017 0.080
O6 0.234 1.907 1.364 -0.010 0.001 -0.023
C7 -0.451 -1.150 -0.187 -0.001 -0.070 -0.019
S8 -1.985 -1.014 0.756 0.011 -0.001 0.014
H9 -0.437 1.928 -0.549 0.019 -0.002 -0.003
H10 0.980 0.096 1.866 -0.010 -0.002 -0.019
H11 0.168 -1.882 0.331 -0.006 0.012 0.001
H12 -0.639 -1.514 -1.194 0.005 0.003 -0.002
H13 -2.537 -0.089 -0.037 -0.011 0.011 -0.009